Bond dissociation enthalpies (calculated, gas phase, 298.15 K, some bonds left out, ±1.9 kJ/mol)

N=C(O)CF

bond: radicals formed, bond dissociation enthalpy (kJ/mol)
- C-O: N=[C]CF + [OH] (hydroxyl radical), 457.5
- C-F: [CH2]C(=N)O + [F] (fluorine atom), 437.7
- O-H: N=C([O])CF + [H] (hydrogen atom), 434.9
- N-H: [N]=C(O)CF + [H] (hydrogen atom), 429.6
- C-C: N=[C]O + [CH2]F, 400.8
- C-H: N=C(O)[CH]F + [H] (hydrogen atom), 391.4

N=C(O)CO

- C-O: N=[C]CO + [OH] (hydroxyl radical), 451.2
- O-H: N=C(O)C[O] + [H] (hydrogen atom), 441.9
- N-H: [N]=C(O)CO + [H] (hydrogen atom), 421.2
- O-H: N=C([O])CO + [H] (hydrogen atom), 419.4
- C-C: N=[C]O + [CH2]O, 385.3
- C-O: [CH2]C(=N)O + [OH] (hydroxyl radical), 365.9
- C-H: N=C(O)[CH]O + [H] (hydrogen atom), 355.5

N=C(O)COC(F)(F)F

- C-F: N=C(O)CO[C](F)F + [F] (fluorine atom), 536.0
- C-O: N=[C]COC(F)(F)F + [OH] (hydroxyl radical), 458.9
- O-H: N=C([O])COC(F)(F)F + [H] (hydrogen atom), 433.6
- C-O: N=C(O)C[O] + F[C](F)F, 432.6
- N-H: [N]=C(O)COC(F)(F)F + [H] (hydrogen atom), 430.4
- C-C: N=[C]O + [CH2]OC(F)(F)F, 393.8
- C-H: N=C(O)[CH]OC(F)(F)F + [H] (hydrogen atom), 387.5
- C-O: [CH2]C(=N)O + [O]C(F)(F)F, 377.1

N=C(O)C[SiH3]

- C-O: N=[C]C[SiH3] + [OH] (hydroxyl radical), 447.6
- O-H: N=C([O])C[SiH3] + [H] (hydrogen atom), 417.8
- N-H: [N]=C(O)C[SiH3] + [H] (hydrogen atom), 414.5
- C-H: N=C(O)[CH][SiH3] + [H] (hydrogen atom), 399.0
- C-C: N=[C]O + [CH2][SiH3], 391.9
- Si-H: N=C(O)C[SiH2] + [H] (hydrogen atom), 387.5
- C-Si: [CH2]C(=N)O + [SiH3], 337.0

N=C(O)Cc1ccc(C(F)(F)F)cc1

- C-F: N=C(O)Cc1ccc([C](F)F)cc1 + [F] (fluorine atom), 498.4
- C-H: N=C(O)Cc1c[c]c(C(F)(F)F)cc1 + [H] (hydrogen atom), 478.1
- C-H: N=C(O)Cc1[c]cc(C(F)(F)F)cc1 + [H] (hydrogen atom), 475.2
- C-C: N=C(O)Cc1cc[c]cc1 + F[C](F)F, 462.2
- C-O: N=[C]Cc1ccc(C(F)(F)F)cc1 + [OH] (hydroxyl radical), 456.2
- O-H: N=C([O])Cc1ccc(C(F)(F)F)cc1 + [H] (hydrogen atom), 425.8
- N-H: [N]=C(O)Cc1ccc(C(F)(F)F)cc1 + [H] (hydrogen atom), 418.5
- C-C: [CH2]C(=N)O + FC(F)(F)c1cc[c]cc1, 406.3
- C-H: N=C(O)[CH]c1ccc(C(F)(F)F)cc1 + [H] (hydrogen atom), 366.6
- C-C: N=[C]O + [CH2]c1ccc(C(F)(F)F)cc1, 349.1

N=C(O)Cc1ccc(N)cc1

- C-H: N=C(O)Cc1c[c]c(N)cc1 + [H] (hydrogen atom), 474.2
- C-H: N=C(O)Cc1[c]cc(N)cc1 + [H] (hydrogen atom), 471.6
- C-O: N=[C]Cc1ccc(N)cc1 + [OH] (hydroxyl radical), 458.9
- C-N: N=C(O)Cc1cc[c]cc1 + [NH2] (amino radical), 437.3
- O-H: N=C([O])Cc1ccc(N)cc1 + [H] (hydrogen atom), 429.1
- N-H: [N]=C(O)Cc1ccc(N)cc1 + [H] (hydrogen atom), 419.7
- C-C: [CH2]C(=N)O + Nc1cc[c]cc1, 411.1
- N-H: [NH]c1ccc(CC(=N)O)cc1 + [H] (hydrogen atom), 381.7
- C-H: N=C(O)[CH]c1ccc(N)cc1 + [H] (hydrogen atom), 359.0
- C-C: N=[C]O + [CH2]c1ccc(N)cc1, 349.3

N=C(O)Cc1ccncc1

- C-H: N=C(O)Cc1[c]cncc1 + [H] (hydrogen atom), 474.9
- C-O: N=[C]Cc1ccncc1 + [OH] (hydroxyl radical), 456.2
- C-H: N=C(O)Cc1c[c]ncc1 + [H] (hydrogen atom), 450.0
- O-H: N=C([O])Cc1ccncc1 + [H] (hydrogen atom), 425.7
- N-H: [N]=C(O)Cc1ccncc1 + [H] (hydrogen atom), 418.6
- C-C: [CH2]C(=N)O + [c]1ccncc1, 402.5
- C-H: N=C(O)[CH]c1ccncc1 + [H] (hydrogen atom), 368.9
- C-C: N=[C]O + [CH2]c1ccncc1, 352.0

CC(C)CC(=O)Br

- C-H: [CH2]C(C)CC(=O)Br + [H] (hydrogen atom), 427.2
- C-H: C[C](C)CC(=O)Br + [H] (hydrogen atom), 402.8
- C-H: CC(C)[CH]C(=O)Br + [H] (hydrogen atom), 389.7
- C-C: [CH3] (methyl radical) + C[CH]CC(=O)Br, 371.1
- C-C: C[CH]C (isopropyl radical) + [CH2]C(=O)Br, 353.5
- C-Br: CC(C)C[C]=O + [Br] (bromine atom), 292.1